# Proton affinities (calculated, gas phase, 298.15 K, ±2 kJ/mol)

## CS(=O)(=O)c1ccc(C(F)(F)F)cc1

{"ion_formed": "CS(=O)(=[OH+])c1ccc(C(F)(F)F)cc1", "atom": "O", "proton_affinity_kj_per_mol": 802}

## CN(c1ccc(NN)c2nc(C#N)[nH]c12)C1CCCSC1Cl

{"ion_formed": "CN(c1ccc(NN)c2[nH+]c(C#N)[nH]c12)C1CCCSC1Cl", "atom": "N", "proton_affinity_kj_per_mol": 950}
{"ion_formed": "C[NH+](c1ccc(NN)c2nc(C#N)[nH]c12)C1CCCSC1Cl", "atom": "N", "proton_affinity_kj_per_mol": 937}
{"ion_formed": "CN(c1ccc(N[NH3+])c2nc(C#N)[nH]c12)C1CCCSC1Cl", "atom": "N", "proton_affinity_kj_per_mol": 926}
{"ion_formed": "CN(c1ccc([NH2+]N)c2nc(C#N)[nH]c12)C1CCCSC1Cl", "atom": "N", "proton_affinity_kj_per_mol": 903}
{"ion_formed": "CN(c1ccc(NN)c2nc(C#[NH+])[nH]c12)C1CCCSC1Cl", "atom": "N", "proton_affinity_kj_per_mol": 827}

## NC(=O)CNC(=O)NCF

{"ion_formed": "NC(=O)CNC(=[OH+])NCF", "atom": "O", "proton_affinity_kj_per_mol": 928}
{"ion_formed": "NC(=[OH+])CNC(=O)NCF", "atom": "O", "proton_affinity_kj_per_mol": 919}

## CN=C(CS(C)(=O)=O)c1cccs1

{"ion_formed": "C[NH+]=C(CS(C)(=O)=O)c1cccs1", "atom": "N", "proton_affinity_kj_per_mol": 964}